# Reaction thermochemistry, computed (gas phase, 298.15 K, from a machine-learned potential, ±0.02 eV)

reaction: type, ΔH (eV), Gibbs energy of reaction (eV), log10 K
- N#CCC(F)C(F)F + O → NC(=O)CC(F)C(F)F: addition of water to the C≡N bond, -0.870, -0.390, 6.6
- N#CCC(F)C(F)F + C → C#N + CCC(F)C(F)F: exchange of groups with methane, 0.264, 0.251, -4.2
- N#CCC(F)C(F)F + C → CCC#N + FCC(F)F: exchange of groups with methane, 0.157, 0.066, -1.1
- N#CCC(F)C(F)F + ClCl → N#CCC(F)C(F)(F)Cl + Cl: chlorination of a saturated carbon, -1.205, -1.165, 19.7
- N#CCC(F)C(F)F + ClCl → N#CC(Cl)C(F)C(F)F + Cl: chlorination of a saturated carbon, -0.889, -0.858, 14.5
- NCC(F)Cl + C → CC(F)Cl + CN: exchange of groups with methane, 0.215, 0.127, -2.1
- NCC(F)Cl + ClCl → NC(Cl)C(F)Cl + Cl: chlorination of a saturated carbon, -1.342, -1.308, 22.1
- NCC(F)Cl → NC=CF + Cl: loss of hydrogen chloride, 0.580, 0.116, -2.0
- NCC(F)Cl + O → NCC(O)F + Cl: exchange of chlorine for hydroxyl, -0.224, -0.183, 3.1
- NCC(F)Cl + ClCl → NCC(F)(Cl)Cl + Cl: chlorination of a saturated carbon, -1.221, -1.186, 20.0
- NCC(F)Cl + C → CCN + FCCl: exchange of groups with methane, 0.405, 0.307, -5.2